**Computed conformers (gas phase, atoms numbered as in the SMILES, hydrogens last, from a machine-learned potential, ±0.4 kJ/mol)**

C=C[C@H](CO)OC/C=C\C(=O)O

conformer	shape	ΔE (kJ/mol)
1	C1-C2-C3-C4 104°; C2-C3-C4-O5 176°; C3-C4-O5-H19 52°; C2-C3-O6-C7 -80°; C3-O6-C7-C8 179°	0.00
2	C1-C2-C3-C4 -119°; C2-C3-C4-O5 -179°; C3-C4-O5-H19 55°; C2-C3-O6-C7 -76°; C3-O6-C7-C8 -76°	0.82
3	C1-C2-C3-C4 107°; C2-C3-C4-O5 177°; C3-C4-O5-H19 57°; C2-C3-O6-C7 -81°; C3-O6-C7-C8 -77°	1.94
4	C1-C2-C3-C4 -124°; C2-C3-C4-O5 -62°; C3-C4-O5-H19 -55°; C2-C3-O6-C7 -68°; C3-O6-C7-C8 180°	8.95
5	C1-C2-C3-C4 -7°; C2-C3-C4-O5 180°; C3-C4-O5-H19 50°; C2-C3-O6-C7 -76°; C3-O6-C7-C8 -173°; hydrogen bond O5-H···O6 2.23 Å	10.04

C=C[C@H](CO)OC/C=C/C(C)(C)C

conformer	shape	ΔE (kJ/mol)
1	C1-C2-C3-C4 -118°; C2-C3-C4-O5 -179°; C3-C4-O5-H20 49°; C2-C3-O6-C7 -69°; C3-O6-C7-C8 -66°; hydrogen bond O5-H···O6 2.24 Å	0.00
2	C1-C2-C3-C4 -124°; C2-C3-C4-O5 -63°; C3-C4-O5-H20 -54°; C2-C3-O6-C7 -69°; C3-O6-C7-C8 179°	7.44
3	C1-C2-C3-C4 -106°; C2-C3-C4-O5 64°; C3-C4-O5-H20 -56°; C2-C3-O6-C7 -72°; C3-O6-C7-C8 -179°	10.85
4	C1-C2-C3-C4 129°; C2-C3-C4-O5 -63°; C3-C4-O5-H20 -42°; C2-C3-O6-C7 -147°; C3-O6-C7-C8 73°; hydrogen bond O5-H···O6 2.30 Å	11.14
5	C1-C2-C3-C4 -118°; C2-C3-C4-O5 -63°; C3-C4-O5-H20 -53°; C2-C3-O6-C7 -58°; C3-O6-C7-C8 99°	11.86

C=C[C@H](CO)OC/C=C/C(N)=O

conformer	shape	ΔE (kJ/mol)
1	C1-C2-C3-C4 -119°; C2-C3-C4-O5 -179°; C3-C4-O5-H19 48°; C2-C3-O6-C7 -74°; C3-O6-C7-C8 178°; hydrogen bond O5-H···O6 2.24 Å	0.00
2	C1-C2-C3-C4 -116°; C2-C3-C4-O5 -179°; C3-C4-O5-H19 52°; C2-C3-O6-C7 -72°; C3-O6-C7-C8 -176°	6.10
3	C1-C2-C3-C4 -111°; C2-C3-C4-O5 -179°; C3-C4-O5-H19 52°; C2-C3-O6-C7 -89°; C3-O6-C7-C8 68°	9.33
4	C1-C2-C3-C4 -102°; C2-C3-C4-O5 67°; C3-C4-O5-H19 -58°; C2-C3-O6-C7 -148°; C3-O6-C7-C8 81°	11.00
5	C1-C2-C3-C4 -20°; C2-C3-C4-O5 -180°; C3-C4-O5-H19 52°; C2-C3-O6-C7 -85°; C3-O6-C7-C8 175°	11.45

C=C[C@H](CO)OC/C=C/C=O

conformer	shape	ΔE (kJ/mol)
1	C1-C2-C3-C4 -118°; C2-C3-C4-O5 -178°; C3-C4-O5-H18 58°; C2-C3-O6-C7 -72°; C3-O6-C7-C8 -82°	0.00
2	C1-C2-C3-C4 -124°; C2-C3-C4-O5 -61°; C3-C4-O5-H18 -57°; C2-C3-O6-C7 -67°; C3-O6-C7-C8 -180°	2.19
3	C1-C2-C3-C4 103°; C2-C3-C4-O5 175°; C3-C4-O5-H18 55°; C2-C3-O6-C7 -80°; C3-O6-C7-C8 176°	3.26
4	C1-C2-C3-C4 -120°; C2-C3-C4-O5 -179°; C3-C4-O5-H18 52°; C2-C3-O6-C7 -67°; C3-O6-C7-C8 117°	3.65
5	C1-C2-C3-C4 -112°; C2-C3-C4-O5 -180°; C3-C4-O5-H18 51°; C2-C3-O6-C7 -76°; C3-O6-C7-C8 84°	6.43

C=C[C@H](CO)OC/C=C\C=O

conformer	shape	ΔE (kJ/mol)
1	C1-C2-C3-C4 -118°; C2-C3-C4-O5 -180°; C3-C4-O5-H18 50°; C2-C3-O6-C7 -72°; C3-O6-C7-C8 -178°	0.00
2	C1-C2-C3-C4 -118°; C2-C3-C4-O5 -179°; C3-C4-O5-H18 52°; C2-C3-O6-C7 -67°; C3-O6-C7-C8 -69°	0.54
3	C1-C2-C3-C4 -119°; C2-C3-C4-O5 -180°; C3-C4-O5-H18 53°; C2-C3-O6-C7 -76°; C3-O6-C7-C8 176°	5.30
4	C1-C2-C3-C4 -123°; C2-C3-C4-O5 -62°; C3-C4-O5-H18 -55°; C2-C3-O6-C7 -66°; C3-O6-C7-C8 -175°	6.83